Heats of reaction, computed (gas phase, 298.15 K, ±0.04 eV)

reaction: type; ΔH (eV); Gibbs energy of reaction (eV)
- CC(=O)Oc1ccc2ccc(C)cc2n1 + ClCl ⇌ CC(=O)Oc1ccc2ccc(CCl)cc2n1 + Cl: chlorination of a saturated carbon; -1.163; -1.123
- CC(=O)Oc1ccc2ccc(C)cc2n1 + ClCl ⇌ Cc1ccc2ccc(OC(=O)CCl)nc2c1 + Cl: chlorination of a saturated carbon; -0.988; -0.945
- CC(=O)Oc1ccc2ccc(C)cc2n1 + O[N+](=O)[O-] ⇌ CC(=O)Oc1ccc2c([N+](=O)[O-])cc(C)cc2n1 + O: nitration of the aromatic ring with nitric acid; -1.167; -1.103
- CC(=O)Oc1ccc2ccc(C)cc2n1 + O[N+](=O)[O-] ⇌ CC(=O)Oc1ccc2ccc(C)c([N+](=O)[O-])c2n1 + O: nitration of the aromatic ring with nitric acid; -1.070; -1.024
- CC(=O)Oc1ccc2ccc(C)cc2n1 + ClCl ⇌ CC(=O)Oc1ccc2c(Cl)cc(C)cc2n1 + Cl: chlorination of the aromatic ring; -1.267; -1.245
- CC(=O)Oc1ccc2ccc(C)cc2n1 + ClCl ⇌ CC(=O)Oc1nc2cc(C)ccc2cc1Cl + Cl: chlorination of the aromatic ring; -1.194; -1.167
- CC(=O)Oc1ccc2ccc(C)cc2n1 + O ⇌ CC(=O)O + Cc1ccc2ccc(O)nc2c1: hydrolysis of the C(=O)-O bond; -0.335; -0.381
- CC(=O)Oc1ccc2ccc(C)cc2n1 + C ⇌ CC + Cc1ccc2ccc(OC=O)nc2c1: exchange of groups with methane; 0.395; 0.368